Computed conformers of CS[C@]1(CC(C)=O)C[C@H](CN)c2c(cnn2C)[C@H]1O (gas phase, atoms numbered as in the SMILES, hydrogens last, machine-learned potential, ±0.1 kcal/mol)

conformer,shape,ΔE (kcal/mol)
1,C1-S2-C3-C4 63°; S2-C3-C4-C5 60°; C3-C4-C5-C6 -110°; C8-C9-C10-N11 69°; C9-C10-N11-H33 -69°; hydrogen bond O19-H···O7 1.99 Å,0.00
2,C1-S2-C3-C4 89°; S2-C3-C4-C5 -65°; C3-C4-C5-C6 109°; C8-C9-C10-N11 57°; C9-C10-N11-H33 -179°,0.83
3,C1-S2-C3-C4 64°; S2-C3-C4-C5 60°; C3-C4-C5-C6 -110°; C8-C9-C10-N11 -102°; C9-C10-N11-H33 56°; hydrogen bond O19-H···O7 1.99 Å,0.93
4,C1-S2-C3-C4 70°; S2-C3-C4-C5 47°; C3-C4-C5-C6 -112°; C8-C9-C10-N11 -71°; C9-C10-N11-H33 -52°; hydrogen bond O19-H···O7 1.83 Å,1.22
5,C1-S2-C3-C4 47°; S2-C3-C4-C5 172°; C3-C4-C5-C6 -95°; C8-C9-C10-N11 -81°; C9-C10-N11-H33 172°,1.45